**Computed electron affinities of radicals (isolated molecules, 298.15 K, machine-learned potential, ±0.02 eV)**

radical: anion | electron affinity (eV)
- [CH2]S(=O)C(=C)C1CO1: C=C(C1CO1)S([CH2-])=O | 2.068
- [CH2]C(=O)c1ccc(C(F)(F)F)cc1: [CH2-]C(=O)c1ccc(C(F)(F)F)cc1 | 2.411
- C=CC([O])CC(=O)C[Si](C)(C)C: C=CC([O-])CC(=O)C[Si](C)(C)C | 2.573
- C=CC(O)[CH]C(=O)C[Si](C)(C)C: C=CC(O)[CH-]C(=O)C[Si](C)(C)C | 2.331
- C=CC(O)CC(=O)[CH][Si](C)(C)C: C=CC(O)CC(=O)[CH-][Si](C)(C)C | 2.726
- CSC(O)C=Cc1ccc([NH])cc1: CSC(O)C=Cc1ccc([NH-])cc1 | 1.997